## Bond dissociation enthalpies (calculated, gas phase, 298.15 K, ±2 kJ/mol)

### CC(=O)NC(C)=CCN

bond: radicals formed | bond dissociation enthalpy (kJ/mol)
C-N: [CH2]C=C(C)NC(C)=O + [NH2] | 298.5
C-H: CC(=O)NC(C)=C[CH]N + [H] | 336.6
C-N: C[C]=O + CC([NH])=CCN | 341.8
C-C: [CH3] + CC(=CCN)N[C]=O | 365.6
C-H: [CH2]C(=CCN)NC(C)=O + [H] | 370.3
N-H: CC(=O)[N]C(C)=CCN + [H] | 395.9
C-C: [CH]=C(C)NC(C)=O + [CH2]N | 406.3
C-H: [CH2]C(=O)NC(C)=CCN + [H] | 409.3
C-C: CC(=O)N[C]=CCN + [CH3] | 421.0
N-H: CC(=O)NC(C)=CC[NH] + [H] | 421.7
C-N: CC([NH])=O + C[C]=CCN | 455.0
C-H: CC(=O)NC(C)=[C]CN + [H] | 470.7

### CC(=O)NC=C(C)C(F)F

C-N: C[C]=O + CC(=C[NH])C(F)F | 344.4
C-H: [CH2]C(=CNC(C)=O)C(F)F + [H] | 363.5
C-C: [CH3] + CC(=CN[C]=O)C(F)F | 376.3
C-H: CC(=O)NC=C(C)[C](F)F + [H] | 384.2
N-H: CC(=O)[N]C=C(C)C(F)F + [H] | 398.0
C-H: [CH2]C(=O)NC=C(C)C(F)F + [H] | 416.9
C-F: CC(=O)NC=C(C)[CH]F + [F] | 438.7
C-C: CC(=O)NC=[C]C(F)F + [CH3] | 439.5
C-C: C[C]=CNC(C)=O + F[CH]F | 440.1
C-H: CC(=O)N[C]=C(C)C(F)F + [H] | 460.1
C-N: CC([NH])=O + [CH]=C(C)C(F)F | 466.6

### CC(=O)NC=C(C)P(C)C

C-P: C[P]C(C)=CNC(C)=O + [CH3] | 290.8
C-N: C[C]=O + CC(=C[NH])P(C)C | 339.0
C-P: C[C]=CNC(C)=O + C[P]C | 354.6
C-H: [CH2]C(=CNC(C)=O)P(C)C + [H] | 363.6
C-C: [CH3] + CC(=CN[C]=O)P(C)C | 373.7
N-H: CC(=O)[N]C=C(C)P(C)C + [H] | 385.1
C-C: CC(=O)NC=[C]P(C)C + [CH3] | 389.9
C-H: [CH2]P(C)C(C)=CNC(C)=O + [H] | 407.1
C-H: [CH2]C(=O)NC=C(C)P(C)C + [H] | 409.2
C-H: CC(=O)N[C]=C(C)P(C)C + [H] | 458.1
C-N: CC([NH])=O + [CH]=C(C)P(C)C | 459.6